## Calculated conformers of C#Cc1cccc(S(=O)(=O)NCS(C)(=O)=O)c1 (gas phase, atoms numbered as in the SMILES, hydrogens last, ±0.004 eV)

conformer: shape | ΔE (eV)
- 1: C6-C7-S8-O9 -32°; C7-S8-N11-C12 100°; S8-N11-C12-S13 104°; N11-C12-S13-C14 -70° | 0.000
- 2: C6-C7-S8-O9 17°; C7-S8-N11-C12 -115°; S8-N11-C12-S13 -99°; N11-C12-S13-C14 68° | 0.001
- 3: C6-C7-S8-O9 157°; C7-S8-N11-C12 71°; S8-N11-C12-S13 134°; N11-C12-S13-C14 -63° | 0.002
- 4: C6-C7-S8-O9 -154°; C7-S8-N11-C12 -107°; S8-N11-C12-S13 -101°; N11-C12-S13-C14 68° | 0.003
- 5: C6-C7-S8-O9 -14°; C7-S8-N11-C12 -76°; S8-N11-C12-S13 123°; N11-C12-S13-C14 -76° | 0.032